Conformers (calculated, isolated molecules, atoms numbered as in the SMILES, hydrogens last, ±0.4 kJ/mol)

COc1sc(CNN)nc1N

conformer: shape | ΔE (kJ/mol)
1: C1-O2-C3-S4 81°; S4-C5-C6-N7 -155°; C5-C6-N7-N8 61°; C6-N7-N8-H18 -85°; N9-C10-N11-H20 30° | 0.0
2: C1-O2-C3-S4 -88°; S4-C5-C6-N7 -160°; C5-C6-N7-N8 63°; C6-N7-N8-H18 158°; N9-C10-N11-H20 -27° | 0.9
3: C1-O2-C3-S4 84°; S4-C5-C6-N7 -93°; C5-C6-N7-N8 -60°; C6-N7-N8-H18 -87°; N9-C10-N11-H20 28° | 1.5
4: C1-O2-C3-S4 1°; S4-C5-C6-N7 34°; C5-C6-N7-N8 74°; C6-N7-N8-H18 -85°; N9-C10-N11-H20 -158° | 5.5
5: C1-O2-C3-S4 -59°; S4-C5-C6-N7 111°; C5-C6-N7-N8 169°; C6-N7-N8-H18 -33°; N9-C10-N11-H20 162° | 10.4

CP(C)[C@H](CN(c1nnn[nH]1)c1nnns1)B(O)O

1: C1-P2-C4-C5 -80°; P2-C4-C5-N6 163°; C4-C5-N6-C7 104°; C5-N6-C7-N8 167°; C5-N6-C12-N13 7°; hydrogen bond N11-H···O18 1.97 Å | 0.0
2: C1-P2-C4-C5 96°; P2-C4-C5-N6 53°; C4-C5-N6-C7 73°; C5-N6-C7-N8 2°; C5-N6-C12-N13 178°; hydrogen bond N11-H···N13 2.08 Å | 8.0
3: C1-P2-C4-C5 -67°; P2-C4-C5-N6 -175°; C4-C5-N6-C7 -76°; C5-N6-C7-N8 1°; C5-N6-C12-N13 179°; hydrogen bond N11-H···N13 2.08 Å | 11.4
4: C1-P2-C4-C5 -163°; P2-C4-C5-N6 -84°; C4-C5-N6-C7 -84°; C5-N6-C7-N8 -3°; C5-N6-C12-N13 -177°; hydrogen bond N11-H···N13 2.08 Å | 16.0
5: C1-P2-C4-C5 168°; P2-C4-C5-N6 161°; C4-C5-N6-C7 -81°; C5-N6-C7-N8 -23°; C5-N6-C12-N13 -6° | 48.7

CCOc1ccc(OC[C@]2(Br)CC[C@H](NC(C)=O)CN2)cc1

1: C1-C2-O3-C4 -78°; C2-O3-C4-C5 -3°; C6-C7-O8-C9 -134°; C7-O8-C9-C10 76°; O8-C9-C10-Br11 170°; C9 on C10 equatorial; Br11 on C10 axial; N15 on C14 axial | 0.0
2: C1-C2-O3-C4 180°; C2-O3-C4-C5 0°; C6-C7-O8-C9 2°; C7-O8-C9-C10 -179°; O8-C9-C10-Br11 -73° | 32.7
3: C1-C2-O3-C4 -77°; C2-O3-C4-C5 176°; C6-C7-O8-C9 -37°; C7-O8-C9-C10 -87°; O8-C9-C10-Br11 -170°; C9 on C10 equatorial; Br11 on C10 axial; N15 on C14 axial; hydrogen bond N20-H···O18 2.13 Å | 34.0
4: C1-C2-O3-C4 78°; C2-O3-C4-C5 4°; C6-C7-O8-C9 -2°; C7-O8-C9-C10 -180°; O8-C9-C10-Br11 172° | 35.1

CCOc1ccc(OC[C@]2(Br)CC[C@@H](NC(C)=O)CN2)cc1

1: C1-C2-O3-C4 -180°; C2-O3-C4-C5 180°; C6-C7-O8-C9 -180°; C7-O8-C9-C10 -179°; O8-C9-C10-Br11 176°; C9 on C10 equatorial; Br11 on C10 axial; N15 on C14 equatorial | 0.0
2: C1-C2-O3-C4 179°; C2-O3-C4-C5 1°; C6-C7-O8-C9 -4°; C7-O8-C9-C10 -177°; O8-C9-C10-Br11 63°; C9 on C10 equatorial; Br11 on C10 axial; N15 on C14 equatorial | 3.6
3: C1-C2-O3-C4 179°; C2-O3-C4-C5 1°; C6-C7-O8-C9 0°; C7-O8-C9-C10 179°; O8-C9-C10-Br11 64°; C9 on C10 equatorial; Br11 on C10 axial; N15 on C14 equatorial | 3.7
4: C1-C2-O3-C4 -180°; C2-O3-C4-C5 179°; C6-C7-O8-C9 138°; C7-O8-C9-C10 -83°; O8-C9-C10-Br11 -60°; C9 on C10 equatorial; Br11 on C10 axial; N15 on C14 equatorial | 17.5
5: C1-C2-O3-C4 -79°; C2-O3-C4-C5 178°; C6-C7-O8-C9 -73°; C7-O8-C9-C10 170°; O8-C9-C10-Br11 -177°; C9 on C10 equatorial; Br11 on C10 axial; N15 on C14 equatorial | 25.2

N[C@H]1COCc2ccccc21

1: H12-N1-C2-C3 -57° | 0.0
2: H12-N1-C2-C3 -59° | 2.0
3: H12-N1-C2-C3 163° | 4.4
4: H12-N1-C2-C3 66° | 10.1
5: H12-N1-C2-C3 -167° | 11.4

C(#C[C@H]1CCN[C@H]2COCO[C@H]12)c1ccnnn1

1: C2 on C3 equatorial; C8 on C7 equatorial; O11 on C12 equatorial; N6 on C7 equatorial; C3 on C12 equatorial | 0.0
2: C2 on C3 equatorial; C8 on C7 equatorial; O11 on C12 equatorial; N6 on C7 equatorial; C3 on C12 equatorial | 2.0
3: differs in other angles | 26.0
4: differs in other angles | 27.8